Calculated bond dissociation enthalpies (isolated molecules, 298.15 K, from a machine-learned potential, ±0.019 eV)

C=C(C)C=C=CC

bond	radicals formed	bond dissociation enthalpy (eV)
C-C	C=[C]C=C=CC + [CH3]	4.187
C-C	C=[C]C + [CH]=C=CC	3.984
C-C	[CH]=C=CC(=C)C + [CH3]	3.197
C-H	[CH]=C(C)C=C=CC + [H]	4.887
C-H	[CH2]C(=C)C=C=CC + [H]	3.911
C-H	C=C(C)[C]=C=CC + [H]	3.767
C-H	C=C(C)C=C=[C]C + [H]	3.521
C-H	[CH2]C=C=CC(=C)C + [H]	3.863

C=C=CCC#CC

bond	radicals formed	bond dissociation enthalpy (eV)
C-C	[CH]=C=C + [CH2]C#CC	2.906
C-C	[CH2]C=C=C + [C]#CC	4.786
C-C	[C]#CCC=C=C + [CH3]	5.439
C-H	[CH]=C=CCC#CC + [H]	3.907
C-H	C=C=[C]CC#CC + [H]	3.900
C-H	C=C=C[CH]C#CC + [H]	3.417
C-H	[CH2]C#CCC=C=C + [H]	3.942